## Proton affinities (calculated, gas phase, 298.15 K, ±2 kJ/mol)

### CC(=O)NC1CC1N

ion formed: atom; proton affinity (kJ/mol)
- CC(=O)NC1CC1[NH3+]: N; 952.9
- CC(=[OH+])NC1CC1N: O; 929.1

### CC(N)(C#N)c1ccncc1

- CC(N)(C#N)c1cc[nH+]cc1: N; 929.3
- CC([NH3+])(C#N)c1ccncc1: N; 844.9
- CC(N)(C#[NH+])c1ccncc1: N; 791.3

### Nc1cnoc1C(F)F

- Nc1c[nH+]oc1C(F)F: N; 842.2
- [NH3+]c1cnoc1C(F)F: N; 821.9

### CSc1cccc(P(C)(C)=O)c1

- CSc1cccc(P(C)(C)=[OH+])c1: O; 936.4
- C[SH+]c1cccc(P(C)(C)=O)c1: S; 841.9

### CSCNC(=O)OCC1CC1

- CSCNC(=[OH+])OCC1CC1: O; 893.4
- C[SH+]CNC(=O)OCC1CC1: S; 859.1
- CSCNC(=O)[OH+]CC1CC1: O; 774.7